Relaxed molecules, computed positions (Å). Atoms in the order of the SMILES, hydrogens last

**O=C(O)c1ccc(C2CCC2)o1**

Positions:
O1 -0.057 2.623 2.548
C2 0.942 2.539 1.882
O3 2.009 3.353 2.037
C4 1.176 1.570 0.817
C5 2.234 1.350 -0.012
C6 1.860 0.254 -0.839
C7 0.603 -0.111 -0.452
C8 -0.333 -1.156 -0.906
C9 -0.954 -2.119 0.139
C10 -2.267 -2.076 -0.671
C11 -1.779 -0.755 -1.300
O12 0.177 0.686 0.560
H13 1.775 3.956 2.753
H14 3.154 1.908 -0.017
H15 2.437 -0.209 -1.619
H16 0.139 -1.719 -1.711
H17 -0.464 -3.078 0.290
H18 -1.066 -1.611 1.096
H19 -2.303 -2.876 -1.408
H20 -3.202 -2.059 -0.118
H21 -2.101 0.104 -0.713
H22 -1.977 -0.573 -2.354

Bonds of each atom but hydrogen, with their lengths:
O1: C2 1.204
C2: O1 1.204, O3 1.351, C4 1.459
O3: C2 1.351, H13 0.965
C4: C2 1.459, C5 1.362, O12 1.358
C5: C4 1.362, C6 1.423, H14 1.076
C6: C5 1.423, C7 1.365, H15 1.075
C7: C6 1.365, C8 1.475, O12 1.357
C8: C7 1.475, C9 1.551, C11 1.551, H16 1.090
C9: C8 1.551, C10 1.543, H17 1.087, H18 1.089
C10: C9 1.543, C11 1.542, H19 1.088, H20 1.086
C11: C8 1.551, C10 1.542, H21 1.089, H22 1.088
O12: C4 1.358, C7 1.357

Angles: O1–C2–O3 123°, O1–C2–C4 126°, O3–C2–C4 111°, C2–C4–C5 133°, C2–C4–O12 117°, C5–C4–O12 111°, C4–C5–C6 106°, C5–C6–C7 106°, C6–C7–C8 133°, C6–C7–O12 110°, C8–C7–O12 117°, C7–C8–C9 119°, C7–C8–C11 119°, C9–C8–C11 88°, C8–C9–C10 88°, C9–C10–C11 88°, C8–C11–C10 88°, C4–O12–C7 107°

**C[Si](C)(C)COC(=O)/C=C\S**

Positions:
C1 2.678 0.346 1.901
Si2 0.984 0.534 1.140
C3 -0.196 1.339 2.339
C4 1.067 1.521 -0.438
C5 0.340 -1.209 0.776
O6 -0.990 -1.158 0.198
C7 -1.054 -1.153 -1.140
O8 -0.071 -1.220 -1.855
C9 -2.445 -1.053 -1.587
C10 -2.838 -0.989 -2.872
S11 -1.899 -1.014 -4.326
H12 2.639 -0.242 2.820
H13 3.096 1.322 2.152
H14 3.370 -0.145 1.217
H15 -0.232 0.801 3.287
H16 -1.205 1.360 1.926
H17 0.100 2.368 2.549
H18 1.717 1.044 -1.170
H19 1.449 2.523 -0.238
H20 0.081 1.625 -0.893
H21 0.219 -1.778 1.698
H22 1.000 -1.763 0.110
H23 -3.194 -1.020 -0.811
H24 -3.898 -0.905 -3.075
H25 -0.712 -1.126 -3.708

Bonds of each atom but hydrogen, with their lengths:
C1: Si2 1.867, H12 1.092, H13 1.091, H14 1.090
Si2: C1 1.867, C3 1.865, C4 1.863, C5 1.893
C3: Si2 1.865, H15 1.091, H16 1.090, H17 1.091
C4: Si2 1.863, H18 1.089, H19 1.091, H20 1.091
C5: Si2 1.893, O6 1.451, H21 1.090, H22 1.089
O6: C5 1.451, C7 1.340
C7: O6 1.340, O8 1.217, C9 1.464
O8: C7 1.217
C9: C7 1.464, C10 1.345, H23 1.079
C10: C9 1.345, S11 1.731, H24 1.083
S11: C10 1.731, H25 1.343

Angles: C1–Si2–C3 111°, C1–Si2–C4 111°, C1–Si2–C5 107°, C3–Si2–C4 110°, C3–Si2–C5 108°, C4–Si2–C5 110°, Si2–C5–O6 111°, C5–O6–C7 116°, O6–C7–O8 123°, O6–C7–C9 111°, O8–C7–C9 126°, C7–C9–C10 125°, C9–C10–S11 130°

C9=C10 Z: C7 and S11 on the same side